## Conformers of CN(C)[C@]1(Cl)CC[C@H]1N (computed, gas phase, atoms numbered as in the SMILES, hydrogens last, ±0.4 kJ/mol)

conformer,shape,relative energy (kJ/mol)
1,C1-N2-C4-Cl5 66°; C7-C8-N9-H21 -178°,0.0
2,C1-N2-C4-Cl5 66°; C7-C8-N9-H21 50°,1.7
3,C1-N2-C4-Cl5 65°; C7-C8-N9-H21 166°,13.6
4,C1-N2-C4-Cl5 66°; C7-C8-N9-H21 -82°,18.2
5,C1-N2-C4-Cl5 -76°; C7-C8-N9-H21 64°,31.2